**Computed tautomeric equilibria (isolated molecules, 298.15 K, ±1.7 kJ/mol)**

tautomer A,tautomer B,ΔH (A to B) (kJ/mol),ΔG (A to B) (kJ/mol),B at equilibrium (%)
C=CCC(=NO)B(O)O,C=CCC(N=O)B(O)O,85.1,83.2,<1
C=CCC(=NO)C(=C)C,C=CCC(N=O)C(=C)C,81.6,79.1,<1
C=CCC(=NO)C(=O)OC,C=CCC(N=O)C(=O)OC,70.7,67.9,<1